Calculated isomers (isolated molecules, 298.15 K)

**C14H19NO (±0.7 kcal/mol)**

isomer	relative enthalpy (kcal/mol)
CC(C)[C@@H]1CC[C@H](c2ccc(N)cc2)C1=O	0.0
CC(=O)Nc1cccc(/C=C/CC(C)C)c1	2.0
CC(C)(C)[C@@H]1CC[C@@H](c2ccncc2)C1=O	5.4
Cc1ccc([C@@](O)(C#N)CC(C)(C)C)cc1	10.7
CC(C)CC(=O)Nc1cccc(C2CC2)c1	11.7
O=C(CCc1ccccc1)NCC1CCC1	12.1
c1nc2c(c3c1COCC3)CCCCCC2	12.3
CN(C)[C@@H]1C[C@@H](c2ccccc2)CCC1=O	15.8
O=C(Cc1ccccc1)[C@@H]1CCCCNC1	16.4
CC(C)(C)/C=C/[C@@H](C=O)c1ccc(N)cc1	19.9
O=CN(CCc1ccccc1)CC1CCC1	22.4
COc1ccc(/N=C/C=C/C(C)(C)C)cc1	34.2

**C11H16N2O (±0.2 kcal/mol)**

isomer	relative enthalpy (kcal/mol)
CO/C(CCN)=N/Cc1ccccc1	0.0
CO/C(CCN)=N\Cc1ccccc1	3.9

**C10H12N4O2 (±0.3 kcal/mol)**

isomer	relative enthalpy (kcal/mol)
C#C[C@@H]1CC[C@H](C(=O)Nc2nnc[nH]2)CO1	0.0
C#C[C@@H]1CC[C@@H](C(=O)Nc2nnc[nH]2)CO1	0.4

**C11H17F2N3O5S2 (±0.3 kcal/mol)**

isomer	relative enthalpy (kcal/mol)
CS(=O)(=O)[C@@H](O)C[C@@H]1CC[C@@H]([C@@H](OC(F)F)c2nnon2)SC1	0.0
CS(=O)(=O)[C@@H](O)C[C@@H]1CC[C@@H]([C@H](OC(F)F)c2nnon2)SC1	0.3
CS(=O)(=O)[C@@H](O)C[C@@H]1CC[C@H]([C@H](OC(F)F)c2nnon2)SC1	1.2